**Tautomeric equilibria, calculated (gas phase, 298.15 K, ±0.3 to 0.7 kcal/mol)**

{"tautomer_a": "C=CC1=NC(=C(O)OC)C=C(C(F)(F)F)N1", "tautomer_b": "CCc1nc(C(=O)OC)cc(C(F)(F)F)n1", "delta_h_a_to_b_kcal_per_mol": -37.1, "delta_g_a_to_b_kcal_per_mol": -37.0, "b_at_equilibrium": ">99"}
{"tautomer_a": "CC=C1N=C(C(=O)OC)C=C(C(F)(F)F)N1", "tautomer_b": "CCc1nc(C(=O)OC)cc(C(F)(F)F)n1", "delta_h_a_to_b_kcal_per_mol": -22.2, "delta_g_a_to_b_kcal_per_mol": -21.4, "b_at_equilibrium": ">99"}
{"tautomer_a": "CC=C1N=C(C(F)(F)F)C=C(C(=O)OC)N1", "tautomer_b": "CCc1nc(C(=O)OC)cc(C(F)(F)F)n1", "delta_h_a_to_b_kcal_per_mol": -18.0, "delta_g_a_to_b_kcal_per_mol": -17.2, "b_at_equilibrium": ">99"}
{"tautomer_a": "C=CC1=NC(C(=O)OC)C=C(C(F)(F)F)N1", "tautomer_b": "CCc1nc(C(=O)OC)cc(C(F)(F)F)n1", "delta_h_a_to_b_kcal_per_mol": -25.2, "delta_g_a_to_b_kcal_per_mol": -25.0, "b_at_equilibrium": ">99"}
{"tautomer_a": "N=C(O)c1ccc(C=O)o1", "tautomer_b": "NC(=O)c1ccc(C=O)o1", "delta_h_a_to_b_kcal_per_mol": -12.3, "delta_g_a_to_b_kcal_per_mol": -12.8, "b_at_equilibrium": ">99"}
{"tautomer_a": "CC(C)(C)CCc1cccc(C(=N)O)c1", "tautomer_b": "CC(C)(C)CCc1cccc(C(N)=O)c1", "delta_h_a_to_b_kcal_per_mol": -11.3, "delta_g_a_to_b_kcal_per_mol": -11.6, "b_at_equilibrium": ">99"}
{"tautomer_a": "COC(=O)CC=NC=C(O)O", "tautomer_b": "COC(=O)CC=NCC(=O)O", "delta_h_a_to_b_kcal_per_mol": -15.4, "delta_g_a_to_b_kcal_per_mol": -15.6, "b_at_equilibrium": ">99"}
{"tautomer_a": "COC(=O)C=CNCC(=O)O", "tautomer_b": "COC(=O)CC=NCC(=O)O", "delta_h_a_to_b_kcal_per_mol": 4.8, "delta_g_a_to_b_kcal_per_mol": 4.7, "b_at_equilibrium": "<1"}
{"tautomer_a": "COC(=O)C=CNC=C(O)O", "tautomer_b": "COC(=O)CC=NCC(=O)O", "delta_h_a_to_b_kcal_per_mol": -16.1, "delta_g_a_to_b_kcal_per_mol": -16.6, "b_at_equilibrium": ">99"}
{"tautomer_a": "COC(O)=CC=NC=C(O)O", "tautomer_b": "COC(=O)CC=NCC(=O)O", "delta_h_a_to_b_kcal_per_mol": -28.2, "delta_g_a_to_b_kcal_per_mol": -29.2, "b_at_equilibrium": ">99"}
{"tautomer_a": "C=CC=C(C(N)=O)C(=O)C=C(C)O", "tautomer_b": "C=CC=C(C(N)=O)C(=O)CC(C)=O", "delta_h_a_to_b_kcal_per_mol": 3.1, "delta_g_a_to_b_kcal_per_mol": 2.5, "b_at_equilibrium": 1}
{"tautomer_a": "C=CC=C(C(=N)O)C(O)=CC(C)=O", "tautomer_b": "C=CC=C(C(N)=O)C(=O)CC(C)=O", "delta_h_a_to_b_kcal_per_mol": -12.4, "delta_g_a_to_b_kcal_per_mol": -12.8, "b_at_equilibrium": ">99"}
{"tautomer_a": "C=CC=C(C(=N)O)C(=O)C=C(C)O", "tautomer_b": "C=CC=C(C(N)=O)C(=O)CC(C)=O", "delta_h_a_to_b_kcal_per_mol": -11.2, "delta_g_a_to_b_kcal_per_mol": -11.9, "b_at_equilibrium": ">99"}
{"tautomer_a": "C=CC=C(C(=N)O)C(O)=CC(=C)O", "tautomer_b": "C=CC=C(C(N)=O)C(=O)CC(C)=O", "delta_h_a_to_b_kcal_per_mol": -28.1, "delta_g_a_to_b_kcal_per_mol": -28.4, "b_at_equilibrium": ">99"}
{"tautomer_a": "CSc1ccnc(C(=N)O)c1", "tautomer_b": "CSc1ccnc(C(N)=O)c1", "delta_h_a_to_b_kcal_per_mol": -11.5, "delta_g_a_to_b_kcal_per_mol": -12.1, "b_at_equilibrium": ">99"}
{"tautomer_a": "COCCC(C)OC(O)=CCCl", "tautomer_b": "COCCC(C)OC(=O)CCCl", "delta_h_a_to_b_kcal_per_mol": -26.7, "delta_g_a_to_b_kcal_per_mol": -26.5, "b_at_equilibrium": ">99"}
{"tautomer_a": "CN(C)CCN=O", "tautomer_b": "CN(C)CC=NO", "delta_h_a_to_b_kcal_per_mol": -15.8, "delta_g_a_to_b_kcal_per_mol": -15.7, "b_at_equilibrium": ">99"}
{"tautomer_a": "C#CCC(F)OC(=C)O", "tautomer_b": "C#CCC(F)OC(C)=O", "delta_h_a_to_b_kcal_per_mol": -25.8, "delta_g_a_to_b_kcal_per_mol": -26.3, "b_at_equilibrium": ">99"}
{"tautomer_a": "CC(=O)N=C(S)N[Si](C)(C)C", "tautomer_b": "CC(=O)NC(=S)N[Si](C)(C)C", "delta_h_a_to_b_kcal_per_mol": -12.5, "delta_g_a_to_b_kcal_per_mol": -12.3, "b_at_equilibrium": ">99"}
{"tautomer_a": "C=C(O)N=C(S)N[Si](C)(C)C", "tautomer_b": "CC(=O)NC(=S)N[Si](C)(C)C", "delta_h_a_to_b_kcal_per_mol": -32.6, "delta_g_a_to_b_kcal_per_mol": -32.7, "b_at_equilibrium": ">99"}
{"tautomer_a": "C=C(O)NC(=S)N[Si](C)(C)C", "tautomer_b": "CC(=O)NC(=S)N[Si](C)(C)C", "delta_h_a_to_b_kcal_per_mol": -25.0, "delta_g_a_to_b_kcal_per_mol": -25.6, "b_at_equilibrium": ">99"}
{"tautomer_a": "CC(=O)NC(S)=N[Si](C)(C)C", "tautomer_b": "CC(=O)NC(=S)N[Si](C)(C)C", "delta_h_a_to_b_kcal_per_mol": -16.7, "delta_g_a_to_b_kcal_per_mol": -16.4, "b_at_equilibrium": ">99"}
{"tautomer_a": "N=NC1=C(CCl)NNS1", "tautomer_b": "NNc1snnc1CCl", "delta_h_a_to_b_kcal_per_mol": -28.3, "delta_g_a_to_b_kcal_per_mol": -28.4, "b_at_equilibrium": ">99"}
{"tautomer_a": "NN=c1s[nH]nc1CCl", "tautomer_b": "NNc1snnc1CCl", "delta_h_a_to_b_kcal_per_mol": -6.8, "delta_g_a_to_b_kcal_per_mol": -6.5, "b_at_equilibrium": ">99"}
{"tautomer_a": "C=CCN=C(O)C(CN)C(C)(C)C", "tautomer_b": "C=CCNC(=O)C(CN)C(C)(C)C", "delta_h_a_to_b_kcal_per_mol": -12.5, "delta_g_a_to_b_kcal_per_mol": -13.9, "b_at_equilibrium": ">99"}
{"tautomer_a": "C=CCNC(O)=C(CN)C(C)(C)C", "tautomer_b": "C=CCNC(=O)C(CN)C(C)(C)C", "delta_h_a_to_b_kcal_per_mol": -28.2, "delta_g_a_to_b_kcal_per_mol": -29.0, "b_at_equilibrium": ">99"}